## Conformers of Fc1ccc(/C=C/C=C/c2ccc(Cl)cc2)cc1, calculated (gas phase, atoms numbered as in the SMILES, hydrogens last, ±0.1 kcal/mol)

conformer: shape, ΔE (kcal/mol)
- 1: C4-C5-C6-C7 180°; C6-C7-C8-C9 -180°; C8-C9-C10-C11 180°, 0.00
- 2: C4-C5-C6-C7 -15°; C6-C7-C8-C9 -29°; C8-C9-C10-C11 -12°, 3.34